Relaxed molecules: calculated positions (Å); atoms in the order of the SMILES, hydrogens last

{"atoms": ["C", "C", "C", "C", "Cl", "C", "O", "H", "H", "H", "H", "H", "H", "H", "H", "H", "H", "H"],
 "positions": [[-1.178, -1.198, -1.226], [0.022, -0.642, -0.47], [0.33, -1.492, 0.757], [-0.156, 0.84, -0.156], [-1.563, 1.12, 0.943], [1.056, 1.495, 0.475], [0.932, 2.897, 0.554], [-2.062, -1.206, -0.59], [-0.981, -2.219, -1.549], [-1.402, -0.598, -2.109], [0.889, -0.674, -1.139], [-0.495, -1.45, 1.468], [0.467, -2.532, 0.461], [1.236, -1.17, 1.267], [-0.412, 1.382, -1.065], [1.247, 1.06, 1.458], [1.921, 1.301, -0.161], [0.15, 3.085, 1.081]]}

Bonds of each atom but hydrogen, with their lengths:
C1: C2 1.523, H8 1.089, H9 1.089, H10 1.091
C2: C1 1.523, C3 1.524, C4 1.525, H11 1.096
C3: C2 1.524, H12 1.090, H13 1.090, H14 1.088
C4: C2 1.525, Cl5 1.807, C6 1.515, H15 1.089
Cl5: C4 1.807
C6: C4 1.515, O7 1.410, H16 1.092, H17 1.091
O7: C6 1.410, H18 0.962

C4 [C@@H]: H15, Cl5, C6 clockwise seen from C2

SMILES: CC(C)[C@@H](Cl)CO

{"atoms": ["C", "C", "O", "C", "C", "C", "C", "S", "C", "O", "H", "H", "H", "H", "H", "H", "H", "H", "H", "H"],
 "positions": [[-0.357, -3.23, -2.781], [0.219, -1.887, -2.419], [0.833, -1.21, -3.22], [-0.004, -1.432, -1.022], [0.478, -0.256, -0.591], [0.285, 0.235, 0.757], [0.751, 1.417, 1.177], [0.525, 1.889, 2.869], [-0.455, 3.358, 2.524], [-0.383, 0.897, 3.485], [-1.434, -3.228, -2.612], [-0.143, -3.459, -3.819], [0.069, -3.998, -2.135], [-0.568, -2.075, -0.356], [1.038, 0.353, -1.293], [-0.267, -0.373, 1.465], [1.335, 2.089, 0.559], [0.132, 4.051, 1.922], [-0.695, 3.806, 3.484], [-1.359, 3.05, 2.005]]}

Bonds of each atom but hydrogen, with their lengths:
C1: C2 1.505, H11 1.090, H12 1.084, H13 1.090
C2: C1 1.505, O3 1.215, C4 1.486
O3: C2 1.215
C4: C2 1.486, C5 1.342, H14 1.084
C5: C4 1.342, C6 1.448, H15 1.085
C6: C5 1.448, C7 1.338, H16 1.084
C7: C6 1.338, S8 1.771, H17 1.084
S8: C7 1.771, C9 1.799, O10 1.479
C9: S8 1.799, H18 1.090, H19 1.086, H20 1.087
O10: S8 1.479

Double bonds: C2=O3, C4=C5, C6=C7, S8=O10

C4=C5 E: C2 and C6 on opposite sides
C6=C7 E: C5 and S8 on opposite sides

SMILES: CC(=O)/C=C/C=C/[S@@](C)=O

{"atoms": ["C", "C", "C", "C", "C", "S", "C", "O", "H", "H", "H", "H", "H", "H", "H", "H"],
 "positions": [[0.777, -1.854, -2.26], [1.014, -0.778, -1.773], [1.285, 0.516, -1.143], [1.424, 0.373, 0.35], [0.461, 0.642, 1.231], [-1.138, 1.281, 0.79], [-1.981, -0.306, 0.861], [-1.606, 2.071, 1.951], [0.572, -2.797, -2.702], [0.476, 1.207, -1.384], [2.205, 0.929, -1.558], [2.367, -0.016, 0.713], [0.591, 0.527, 2.301], [-1.848, -0.726, 1.856], [-3.034, -0.111, 0.671], [-1.567, -0.96, 0.095]]}

Bonds of each atom but hydrogen, with their lengths:
C1: C2 1.205, H9 1.061
C2: C1 1.205, C3 1.465
C3: C2 1.465, C4 1.506, H10 1.091, H11 1.091
C4: C3 1.506, C5 1.333, H12 1.083
C5: C4 1.333, S6 1.778, H13 1.084
S6: C5 1.778, C7 1.798, O8 1.480
C7: S6 1.798, H14 1.088, H15 1.088, H16 1.089
O8: S6 1.480

Double bonds: C4=C5, S6=O8
Triple bond: C1#C2

C4=C5 Z: C3 and S6 on the same side

SMILES: C#CC/C=C\[S@@](C)=O